**Computed vibrations (isolated molecules, harmonic)**

CC[C@@H]1CC[C@H](N)[C@@H](S(C)(=O)=O)C1, C9H19NO2S

Frequencies (harmonic, cm-1): 51, 60, 84, 136, 166, 203, 214, 220, 248, 259, 279, 303, 314, 344, 370, 386, 418, 449, 476, 493, 517, 548, 638, 757, 760, 781, 827, 847, 885, 919, 946, 955, 974, 984, 992, 1030, 1039, 1065, 1073, 1089, 1123, 1144, 1151, 1173, 1183, 1232, 1244, 1261, 1288, 1300, 1312, 1326, 1348, 1353, 1362, 1369, 1382, 1388, 1406, 1410, 1414, 1421, 1458, 1477, 1491, 1498, 1500, 1504, 1511, 1522, 1657, 3003, 3017, 3026, 3030, 3031, 3036, 3042, 3053, 3061, 3064, 3072, 3080, 3110, 3115, 3128, 3168, 3180, 3493, 3576
Zero-point energy: 745 kJ/mol
Entropy at 298.15 K (vibrations below 60 cm^-1 counted as 60): 486.3 J/(mol K)
Rotational constants (GHz): 0.997, 0.549, 0.426

OCC/C(=N/O)[C@@H]1Cc2nnsc2CN1, C8H12N4O2S

Frequencies (harmonic, cm-1): 41, 72, 80, 134, 149, 180, 202, 216, 244, 291, 298, 325, 340, 404, 417, 469, 484, 495, 534, 559, 613, 638, 662, 687, 698, 729, 831, 863, 873, 887, 923, 938, 958, 986, 1066, 1067, 1076, 1097, 1113, 1138, 1184, 1195, 1216, 1233, 1248, 1265, 1295, 1303, 1353, 1360, 1374, 1389, 1398, 1407, 1437, 1467, 1482, 1488, 1490, 1502, 1514, 1561, 1704, 3022, 3039, 3051, 3055, 3066, 3104, 3105, 3116, 3126, 3524, 3633, 3845
Zero-point energy: 564 kJ/mol
Entropy at 298.15 K (vibrations below 60 cm^-1 counted as 60): 483.1 J/(mol K)
Rotational constants (GHz): 1.097, 0.316, 0.280

COC[C@@H](C)C(C)(C)C, C8H18O

Frequencies (harmonic, cm-1): 64, 92, 95, 168, 217, 230, 234, 264, 277, 300, 311, 321, 370, 378, 395, 455, 510, 528, 746, 870, 932, 946, 951, 953, 962, 999, 1014, 1039, 1087, 1139, 1163, 1178, 1195, 1216, 1246, 1265, 1287, 1294, 1339, 1373, 1402, 1402, 1409, 1426, 1433, 1480, 1488, 1492, 1492, 1499, 1502, 1510, 1515, 1517, 1519, 1530, 1530, 2974, 2991, 3016, 3026, 3026, 3030, 3034, 3041, 3044, 3097, 3100, 3104, 3108, 3114, 3115, 3117, 3133, 3137
Zero-point energy: 656 kJ/mol
Entropy at 298.15 K (vibrations below 60 cm^-1 counted as 60): 435.2 J/(mol K)
Rotational constants (GHz): 2.642, 0.904, 0.815